Relaxed molecules: calculated positions (Å); atoms in the order of the SMILES, hydrogens last

N#Cc1ccc(CC(=O)SCO)cc1

{"atoms": ["N", "C", "C", "C", "C", "C", "C", "C", "O", "S", "C", "O", "C", "C", "H", "H", "H", "H", "H", "H", "H", "H", "H"],
 "positions": [[-4.252, -0.266, 3.644], [-3.344, -0.004, 2.974], [-2.22, 0.321, 2.145], [-0.925, 0.149, 2.632], [0.158, 0.468, 1.825], [-0.036, 0.963, 0.538], [1.142, 1.278, -0.349], [1.297, 0.184, -1.388], [0.654, 0.166, -2.417], [2.454, -1.068, -0.955], [2.133, -2.176, -2.375], [2.515, -1.639, -3.597], [-1.336, 1.126, 0.057], [-2.426, 0.811, 0.852], [-0.774, -0.233, 3.631], [1.164, 0.331, 2.201], [2.052, 1.358, 0.244], [0.981, 2.211, -0.886], [1.07, -2.418, -2.339], [2.726, -3.065, -2.186], [1.889, -0.932, -3.786], [-1.491, 1.497, -0.947], [-3.433, 0.94, 0.484]]}

Bonds of each atom but hydrogen, with their lengths:
N1: C2 1.158
C2: N1 1.158, C3 1.434
C3: C2 1.434, C4 1.394, C14 1.398
C4: C3 1.394, C5 1.388, H15 1.080
C5: C4 1.388, C6 1.392, H16 1.083
C6: C5 1.392, C7 1.508, C13 1.396
C7: C6 1.508, C8 1.517, H17 1.089, H18 1.088
C8: C7 1.517, O9 1.214, S10 1.759
O9: C8 1.214
S10: C8 1.759, C11 1.830
C11: S10 1.830, O12 1.388, H19 1.091, H20 1.085
O12: C11 1.388, H21 0.963
C13: C6 1.396, C14 1.385, H22 1.082
C14: C3 1.398, C13 1.385, H23 1.080

CO/C=C\[C@@H](O)OC

{"atoms": ["C", "O", "C", "C", "C", "O", "O", "C", "H", "H", "H", "H", "H", "H", "H", "H", "H", "H"],
 "positions": [[-2.609, -0.159, 1.73], [-1.345, -0.126, 1.082], [-1.236, -0.995, 0.036], [-0.309, -0.871, -0.911], [0.711, 0.226, -1.0], [0.29, 1.446, -0.463], [1.877, -0.26, -0.377], [2.989, 0.592, -0.587], [-2.533, 0.491, 2.595], [-2.842, -1.173, 2.056], [-3.394, 0.201, 1.066], [-1.942, -1.818, 0.044], [-0.259, -1.652, -1.654], [0.938, 0.444, -2.048], [-0.189, 1.252, 0.351], [3.842, 0.118, -0.113], [3.19, 0.709, -1.656], [2.822, 1.575, -0.148]]}

Bonds of each atom but hydrogen, with their lengths:
C1: O2 1.421, H9 1.085, H10 1.090, H11 1.089
O2: C1 1.421, C3 1.364
C3: O2 1.364, C4 1.331, H12 1.084
C4: C3 1.331, C5 1.501, H13 1.079
C5: C4 1.501, O6 1.398, O7 1.409, H14 1.094
O6: C5 1.398, H15 0.964
O7: C5 1.409, C8 1.417
C8: O7 1.417, H16 1.085, H17 1.094, H18 1.089

C5 [C@@H]: H14, O6, O7 clockwise seen from C4
C3=C4 Z: O2 and C5 on the same side

C=C/C=N/OC(=O)CBr

{"atoms": ["C", "C", "C", "N", "O", "C", "O", "C", "Br", "H", "H", "H", "H", "H", "H"],
 "positions": [[0.284, -0.075, 3.409], [-0.122, 0.253, 2.179], [0.318, -0.483, 1.01], [-0.118, -0.136, -0.141], [0.433, -0.998, -1.115], [0.119, -0.655, -2.398], [0.474, -1.383, -3.277], [-0.643, 0.621, -2.63], [0.561, 2.128, -2.426], [-0.047, 0.477, 4.275], [0.952, -0.909, 3.574], [-0.791, 1.085, 2.007], [1.008, -1.316, 1.117], [-1.448, 0.769, -1.924], [-0.982, 0.624, -3.658]]}

Bonds of each atom but hydrogen, with their lengths:
C1: C2 1.336, H10 1.079, H11 1.081
C2: C1 1.336, C3 1.450, H12 1.081
C3: C2 1.450, N4 1.279, H13 1.087
N4: C3 1.279, O5 1.413
O5: N4 1.413, C6 1.365
C6: O5 1.365, O7 1.195, C8 1.504
O7: C6 1.195
C8: C6 1.504, Br9 1.940, H14 1.081, H15 1.082
Br9: C8 1.940

C3=N4 E: C2 and O5 on opposite sides

N=C(CCF)OCBr

{"atoms": ["N", "C", "C", "C", "F", "O", "C", "Br", "H", "H", "H", "H", "H", "H", "H"],
 "positions": [[-1.354, 0.313, 0.308], [-0.21, -0.153, 0.037], [1.006, 0.533, -0.52], [0.963, 2.036, -0.425], [-0.035, 2.542, -1.25], [0.063, -1.467, 0.235], [-1.035, -2.218, 0.706], [-0.441, -4.042, 0.856], [-1.409, 1.296, 0.068], [1.13, 0.232, -1.562], [1.88, 0.167, 0.019], [1.907, 2.469, -0.752], [0.745, 2.368, 0.589], [-1.861, -2.189, 0.004], [-1.348, -1.887, 1.689]]}

Bonds of each atom but hydrogen, with their lengths:
N1: C2 1.265, H9 1.013
C2: N1 1.265, C3 1.503, O6 1.357
C3: C2 1.503, C4 1.507, H10 1.092, H11 1.090
C4: C3 1.507, F5 1.390, H12 1.089, H13 1.089
F5: C4 1.390
O6: C2 1.357, C7 1.411
C7: O6 1.411, Br8 1.924, H14 1.084, H15 1.083
Br8: C7 1.924

CC(=O)N/C=C\C=C\Cl

{"atoms": ["C", "C", "O", "N", "C", "C", "C", "C", "Cl", "H", "H", "H", "H", "H", "H", "H", "H"],
 "positions": [[2.77, 1.132, 0.983], [1.292, 1.31, 1.208], [0.838, 2.098, 2.009], [0.484, 0.492, 0.448], [-0.899, 0.515, 0.559], [-1.746, -0.25, -0.152], [-1.359, -1.229, -1.145], [-2.253, -1.954, -1.826], [-1.79, -3.116, -3.009], [3.174, 0.522, 1.79], [3.246, 2.106, 1.027], [3.001, 0.654, 0.032], [0.923, -0.133, -0.202], [-1.249, 1.23, 1.286], [-2.801, -0.118, 0.038], [-0.311, -1.395, -1.36], [-3.32, -1.866, -1.689]]}

Bonds of each atom but hydrogen, with their lengths:
C1: C2 1.506, H10 1.089, H11 1.085, H12 1.089
C2: C1 1.506, O3 1.212, N4 1.378
O3: C2 1.212
N4: C2 1.378, C5 1.388, H13 1.003
C5: N4 1.388, C6 1.345, H14 1.078
C6: C5 1.345, C7 1.447, H15 1.080
C7: C6 1.447, C8 1.337, H16 1.083
C8: C7 1.337, Cl9 1.722, H17 1.079
Cl9: C8 1.722

C5=C6 Z: N4 and C7 on the same side
C7=C8 E: C6 and Cl9 on opposite sides

C=C[C@@H](N=C=O)c1ccc(OC)cc1

{"atoms": ["C", "C", "C", "N", "C", "O", "C", "C", "C", "C", "O", "C", "C", "C", "H", "H", "H", "H", "H", "H", "H", "H", "H", "H", "H"],
 "positions": [[-2.839, 1.48, -2.525], [-1.995, 0.485, -2.268], [-0.515, 0.631, -2.045], [-0.095, 2.011, -2.241], [0.339, 2.849, -1.491], [0.767, 3.745, -0.872], [-0.101, 0.096, -0.695], [0.934, -0.82, -0.58], [1.341, -1.303, 0.664], [0.699, -0.854, 1.813], [1.008, -1.253, 3.072], [2.067, -2.181, 3.208], [-0.343, 0.073, 1.71], [-0.738, 0.536, 0.471], [-2.492, 2.5, -2.608], [-3.893, 1.288, -2.664], [-2.356, -0.534, -2.191], [-0.002, 0.044, -2.811], [1.44, -1.169, -1.471], [2.147, -2.018, 0.716], [2.162, -2.372, 4.272], [3.002, -1.77, 2.828], [1.842, -3.115, 2.691], [-0.827, 0.408, 2.617], [-1.554, 1.244, 0.399]]}

Bonds of each atom but hydrogen, with their lengths:
C1: C2 1.330, H15 1.081, H16 1.080
C2: C1 1.330, C3 1.504, H17 1.084
C3: C2 1.504, N4 1.456, C7 1.510, H18 1.093
N4: C3 1.456, C5 1.205
C5: N4 1.205, O6 1.170
O6: C5 1.170
C7: C3 1.510, C8 1.387, C14 1.400
C8: C7 1.387, C9 1.395, H19 1.082
C9: C8 1.395, C10 1.391, H20 1.079
C10: C9 1.391, O11 1.356, C13 1.398
O11: C10 1.356, C12 1.415
C12: O11 1.415, H21 1.085, H22 1.090, H23 1.091
C13: C10 1.398, C14 1.380, H24 1.081
C14: C7 1.400, C13 1.380, H25 1.083

C3 [C@@H]: H18, N4, C7 clockwise seen from C2

C=CS[C@@H](C=C)C1CCC1

{"atoms": ["C", "C", "S", "C", "C", "C", "C", "C", "C", "C", "H", "H", "H", "H", "H", "H", "H", "H", "H", "H", "H", "H", "H", "H"],
 "positions": [[1.522, 3.868, 0.17], [0.966, 2.771, -0.346], [1.539, 1.155, 0.001], [0.004, 0.197, -0.25], [-0.445, 0.268, -1.672], [-1.596, 0.813, -2.063], [0.298, -1.229, 0.175], [0.57, -1.52, 1.668], [-0.259, -2.816, 1.517], [-0.894, -2.21, 0.245], [2.332, 3.813, 0.884], [1.177, 4.846, -0.133], [0.154, 2.833, -1.061], [-0.762, 0.616, 0.406], [0.233, -0.161, -2.403], [-2.28, 1.252, -1.348], [-1.885, 0.831, -3.104], [1.095, -1.642, -0.448], [0.059, -0.79, 2.296], [1.603, -1.605, 1.992], [-0.924, -3.09, 2.331], [0.377, -3.666, 1.275], [-1.068, -2.862, -0.608], [-1.816, -1.674, 0.476]]}

Bonds of each atom but hydrogen, with their lengths:
C1: C2 1.334, H11 1.081, H12 1.080
C2: C1 1.334, S3 1.749, H13 1.084
S3: C2 1.749, C4 1.827
C4: S3 1.827, C5 1.493, C7 1.517, H14 1.092
C5: C4 1.493, C6 1.332, H15 1.085
C6: C5 1.332, H16 1.082, H17 1.081
C7: C4 1.517, C8 1.545, C10 1.545, H18 1.093
C8: C7 1.545, C9 1.546, H19 1.090, H20 1.086
C9: C8 1.546, C10 1.545, H21 1.086, H22 1.089
C10: C7 1.545, C9 1.545, H23 1.088, H24 1.091

C4 [C@@H]: H14, C5, C7 clockwise seen from S3

C=CO[C@@H](/C=C\CCl)c1ccc(OC)cc1

{"atoms": ["C", "C", "O", "C", "C", "C", "C", "Cl", "C", "C", "C", "C", "O", "C", "C", "C", "H", "H", "H", "H", "H", "H", "H", "H", "H", "H", "H", "H", "H", "H", "H"],
 "positions": [[-3.143, 0.698, -0.025], [-2.774, 0.855, 1.247], [-1.53, 1.1, 1.734], [-0.498, 1.311, 0.774], [0.644, 1.933, 1.516], [1.238, 3.091, 1.219], [0.819, 4.028, 0.141], [1.849, 3.826, -1.324], [-0.042, 0.023, 0.122], [-0.211, -1.204, 0.742], [0.252, -2.379, 0.149], [0.901, -2.318, -1.08], [1.388, -3.397, -1.747], [1.223, -4.658, -1.131], [1.084, -1.084, -1.708], [0.616, 0.072, -1.11], [-4.187, 0.529, -0.232], [-2.454, 0.705, -0.854], [-3.484, 0.804, 2.059], [-0.875, 1.984, 0.0], [1.03, 1.335, 2.333], [2.108, 3.389, 1.791], [-0.204, 3.875, -0.182], [0.946, 5.062, 0.446], [-0.726, -1.255, 1.691], [0.096, -3.321, 0.652], [0.167, -4.896, -0.991], [1.668, -5.381, -1.805], [1.733, -4.696, -0.168], [1.593, -1.057, -2.659], [0.772, 1.026, -1.599]]}

Bonds of each atom but hydrogen, with their lengths:
C1: C2 1.334, H17 1.078, H18 1.078
C2: C1 1.334, O3 1.358, H19 1.080
O3: C2 1.358, C4 1.425
C4: O3 1.425, C5 1.497, C9 1.514, H20 1.093
C5: C4 1.497, C6 1.335, H21 1.084
C6: C5 1.335, C7 1.488, H22 1.083
C7: C6 1.488, Cl8 1.802, H23 1.084, H24 1.085
Cl8: C7 1.802
C9: C4 1.514, C10 1.385, C16 1.398
C10: C9 1.385, C11 1.395, H25 1.081
C11: C10 1.395, C12 1.391, H26 1.079
C12: C11 1.391, O13 1.359, C15 1.397
O13: C12 1.359, C14 1.413
C14: O13 1.413, H27 1.092, H28 1.084, H29 1.090
C15: C12 1.397, C16 1.383, H30 1.079
C16: C9 1.398, C15 1.383, H31 1.083

C4 [C@@H]: H20, C5, C9 clockwise seen from O3
C5=C6 Z: C4 and C7 on the same side